Calculated proton affinities (isolated molecules, 298.15 K, ±2 kJ/mol)

**O=C(O)c1cscc1Br**

ion formed: atom, proton affinity (kJ/mol)
OC(=[OH+])c1cscc1Br: O, 846.0

**O=C(O)c1cscc1C(=O)O**

O=C(O)c1cscc1C(O)=[OH+]: O, 912.0

**O=C(O)c1cscc1C(F)(F)F**

OC(=[OH+])c1cscc1C(F)(F)F: O, 823.2

**O=C(O)c1cscc1C1CC1**

OC(=[OH+])c1cscc1C1CC1: O, 866.9

**O=C(O)c1cscc1CO**

OCc1cscc1C(O)=[OH+]: O, 881.9

**O=C(O)c1cscc1Cc1ccccc1**

OC(=[OH+])c1cscc1Cc1ccccc1: O, 871.1

**O=C(O)c1cscc1Cl**

OC(=[OH+])c1cscc1Cl: O, 843.6
O=C([OH2+])c1cscc1Cl: O, 745.5

**O=C(O)c1cscc1F**

OC(=[OH+])c1cscc1F: O, 834.5